Distorted molecules, calculated positions (Å) and forces (eV/Å, ±0.009). Atoms in the order of the SMILES, hydrogens last

O=[N+]([O-])[C@@H]1N[C@@H]1CCO

Energy above the relaxed shape: 0.771 eV

atom x y z Fx Fy Fz
O1 -1.366 -2.457 -0.472 0.156 3.315 1.402
N2 -1.511 -1.322 0.132 -0.681 -3.567 0.322
O3 -2.513 -0.638 0.047 0.349 0.342 -0.367
C4 -0.505 -1.009 1.230 -0.966 -1.254 -0.866
N5 -0.689 0.139 2.106 -2.540 0.427 -1.534
C6 0.256 0.164 0.967 1.810 1.458 0.001
C7 0.014 1.031 -0.255 3.635 1.585 1.725
C8 0.944 0.598 -1.394 -3.260 -0.046 -1.336
O9 2.239 0.674 -0.981 2.015 -0.553 -0.094
H10 -0.137 -1.942 1.601 0.172 -0.217 0.155
H11 -1.638 0.573 1.766 2.167 -0.761 0.855
H12 1.312 0.131 1.286 -0.688 0.138 -0.163
H13 -0.990 1.081 -0.475 -2.081 -0.006 -0.923
H14 0.352 2.080 0.073 -0.566 -1.302 -0.538
H15 0.573 -0.418 -1.704 0.788 0.493 0.174
H16 0.766 1.264 -2.273 0.005 -0.355 0.502
H17 2.800 0.340 -1.704 -0.316 0.305 0.685

CBCCl

Energy above the relaxed shape: 0.111 eV

atom x y z Fx Fy Fz
C1 -0.190 0.876 1.116 1.245 -0.889 -0.971
B2 -0.302 0.423 -0.418 -0.664 0.886 1.538
C3 0.257 -0.906 -0.966 0.612 0.374 0.116
Cl4 1.145 -1.907 0.188 0.231 -0.337 0.368
H5 0.910 0.866 1.363 -0.902 0.297 -0.107
H6 -0.548 0.039 1.721 -0.187 0.043 0.088
H7 -0.669 1.804 1.407 0.090 -0.014 -0.086
H8 -0.941 1.092 -1.166 0.089 0.023 -0.300
H9 -0.531 -1.498 -1.372 -0.663 -0.468 -0.325
H10 0.938 -0.709 -1.783 0.149 0.086 -0.321

O=CN(CCl)CC(F)(F)F

Energy above the relaxed shape: 6.827 eV

atom x y z Fx Fy Fz
O1 -2.448 -0.471 1.236 3.895 3.144 -5.979
C2 -1.776 0.076 0.100 -6.060 -3.510 5.450
N3 -0.505 0.227 -0.021 1.590 3.743 -4.001
C4 -0.004 1.037 -1.339 0.624 -3.239 3.550
Cl5 0.044 2.762 -0.908 0.782 -0.969 -0.632
C6 0.379 0.155 1.006 7.398 -4.880 -14.559
C7 1.246 -1.424 0.615 -11.003 6.548 -6.043
F8 1.812 -1.531 1.630 7.298 -3.522 7.187
F9 1.765 -1.251 -0.602 2.079 -0.749 0.620
F10 0.244 -2.314 0.406 1.133 -0.541 0.551
H11 -2.341 0.301 -0.812 -0.208 -0.078 0.420
H12 0.789 0.302 -1.770 -0.306 2.615 0.941
H13 -0.821 0.830 -1.899 -2.387 0.249 -2.201
H14 1.148 0.786 1.060 2.796 2.995 -0.632
H15 0.011 0.104 1.766 -7.629 -1.806 15.330

C=C[C@@H](OC(C)=O)S/C=C/CC(=O)O

Energy above the relaxed shape: 0.789 eV

atom x y z Fx Fy Fz
C1 -2.736 2.828 -1.708 -0.009 -0.021 0.014
C2 -2.987 1.634 -1.178 0.593 0.287 -0.145
C3 -1.940 0.656 -0.760 0.871 -0.798 -0.200
O4 -0.534 1.063 -1.097 -7.881 7.086 3.808
C5 0.278 0.285 -1.497 5.170 -4.658 -2.492
C6 1.623 0.932 -1.596 0.612 -0.233 -0.195
O7 0.033 -0.865 -1.756 0.285 -1.755 -0.506
S8 -2.120 0.361 1.027 0.293 0.178 -0.303
C9 -0.968 -0.957 1.179 0.004 -0.100 0.012
C10 0.095 -0.875 1.977 -0.003 0.042 0.022
C11 1.069 -1.997 2.134 -0.020 -0.025 -0.033
C12 2.457 -1.602 1.700 0.047 -0.025 -0.020
O13 2.789 -0.521 1.290 -0.010 0.025 0.020
O14 3.318 -2.630 1.826 -0.009 0.014 0.008
H15 -3.545 3.484 -1.991 0.006 0.009 -0.010
H16 -1.724 3.167 -1.869 0.018 0.009 -0.004
H17 -4.005 1.303 -1.012 0.073 -0.081 0.029
H18 -2.059 -0.298 -1.271 -0.090 -0.012 0.038
H19 2.091 0.877 -0.612 -0.002 -0.003 -0.034
H20 1.532 1.975 -1.882 0.007 -0.008 -0.018
H21 2.233 0.383 -2.306 0.074 0.042 0.007
H22 -1.161 -1.846 0.589 -0.006 0.013 -0.010
H23 0.291 0.042 2.519 0.004 0.000 0.000
H24 0.770 -2.866 1.547 0.001 0.008 -0.003
H25 1.138 -2.333 3.171 -0.004 0.010 0.013
H26 4.177 -2.305 1.524 -0.026 -0.004 0.003